**Bond lengths and angles (calculated, isolated molecules, atoms numbered as in the SMILES, hydrogens last)**

COOc1ccc(N)cc1

bond: length (Å)
- C1-O2: 1.416
- O2-O3: 1.449
- O3-C4: 1.382
- C4:C5: 1.388
- C5:C6: 1.390
- C6:C7: 1.395
- C7-N8: 1.402
- C7:C9: 1.395
- C9:C10: 1.388
- C10:C4: 1.389

angle: value (degrees)
- C1-O2-O3: 105.7
- O2-O3-C4: 109.5
- O3-C4-C5: 123.5
- O3-C4-C10: 116.0
- C5-C4-C10: 120.5
- C4-C5-C6: 119.3
- C5-C6-C7: 121.2
- C6-C7-N8: 120.7
- C6-C7-C9: 118.6
- N8-C7-C9: 120.6
- C7-C9-C10: 120.7
- C9-C10-C4: 119.8

COP(=O)(OC)Oc1ccc(F)cc1

bond: length (Å)
- C1-O2: 1.436
- O2-P3: 1.568
- P3=O4: 1.458
- P3-O5: 1.566
- O5-C6: 1.436
- P3-O7: 1.583
- O7-C8: 1.392
- C8:C9: 1.388
- C9:C10: 1.391
- C10:C11: 1.382
- C11-F12: 1.344
- C11:C13: 1.383
- C13:C14: 1.389
- C14:C8: 1.386

angle: value (degrees)
- C1-O2-P3: 118.4
- O2-P3-O4: 115.4
- O2-P3-O5: 103.5
- O2-P3-O7: 101.4
- O4-P3-O5: 116.2
- O4-P3-O7: 116.2
- O5-P3-O7: 102.0
- P3-O5-C6: 118.6
- P3-O7-C8: 121.6
- O7-C8-C9: 121.3
- O7-C8-C14: 117.0
- C9-C8-C14: 121.6
- C8-C9-C10: 119.0
- C9-C10-C11: 119.0